## Conformers (calculated, isolated molecules, atoms numbered as in the SMILES, hydrogens last, machine-learned potential, ±0.1 kcal/mol)

### CS(=O)(=O)[C@@H]1CCC[C@H](C#N)C1

| conformer | shape | ΔE (kcal/mol) |
| --- | --- | --- |
| 1 | C1-S2-C5-C6 -176°; S2 on C5 equatorial; C10 on C9 equatorial | 0.00 |
| 2 | C1-S2-C5-C6 -62°; S2 on C5 equatorial; C10 on C9 equatorial | 0.24 |
| 3 | C1-S2-C5-C6 64°; S2 on C5 equatorial; C10 on C9 equatorial | 0.28 |
| 4 | C1-S2-C5-C6 -178° | 5.09 |
| 5 | C1-S2-C5-C6 -57° | 5.60 |

### CO[C@@H]1NC(=O)[C@H]1c1ccc(Cl)cc1

| conformer | shape | ΔE (kcal/mol) |
| --- | --- | --- |
| 1 | C1-O2-C3-N4 -74°; C5-C7-C8-C9 -27° | 0.00 |
| 2 | C1-O2-C3-N4 -179°; C5-C7-C8-C9 -153° | 0.32 |
| 3 | C1-O2-C3-N4 56°; C5-C7-C8-C9 151° | 0.44 |

### CC(=O)C(=O)CC(=O)c1cccs1

| conformer | shape | ΔE (kcal/mol) |
| --- | --- | --- |
| 1 | C1-C2-C4-O5 -28°; C2-C4-C6-C7 -65°; C4-C6-C7-O8 -4°; C6-C7-C9-C10 -1° | 0.00 |
| 2 | C1-C2-C4-O5 -27°; C2-C4-C6-C7 -65°; C4-C6-C7-O8 -6°; C6-C7-C9-C10 177° | 0.80 |
| 3 | C1-C2-C4-O5 -5°; C2-C4-C6-C7 125°; C4-C6-C7-O8 106°; C6-C7-C9-C10 -7° | 1.83 |

### C/C(=C/c1ccc(C)cc1)c1ccco1

| conformer | shape | ΔE (kcal/mol) |
| --- | --- | --- |
| 1 | C2-C3-C4-C5 129°; C1-C2-C11-C12 152° | 0.00 |
| 2 | C2-C3-C4-C5 -132°; C1-C2-C11-C12 -153° | 0.05 |
| 3 | C2-C3-C4-C5 140°; C1-C2-C11-C12 -17° | 0.47 |
| 4 | C2-C3-C4-C5 36°; C1-C2-C11-C12 29° | 0.49 |

### C/C(=C\c1ccc(C)cc1)c1ccco1

| conformer | shape | ΔE (kcal/mol) |
| --- | --- | --- |
| 1 | C2-C3-C4-C5 143°; C1-C2-C11-C12 1° | 0.00 |
| 2 | C2-C3-C4-C5 90°; C1-C2-C11-C12 -1° | 1.69 |
| 3 | C2-C3-C4-C5 39°; C1-C2-C11-C12 166° | 1.81 |

### CN(C)CSc1nnns1

| conformer | shape | ΔE (kcal/mol) |
| --- | --- | --- |
| 1 | C1-N2-C4-S5 -64°; N2-C4-S5-C6 -97°; C4-S5-C6-N7 -3° | 0.00 |
| 2 | C1-N2-C4-S5 66°; N2-C4-S5-C6 -180°; C4-S5-C6-N7 0° | 1.83 |
| 3 | C1-N2-C4-S5 -164°; N2-C4-S5-C6 -103°; C4-S5-C6-N7 1° | 3.94 |